Calculated geometry (isolated molecules, Å, at the energy minimum)

CC(=O)CC(=O)/C=C\[Si](C)(C)C, C9H16O2Si

Rotational constants (GHz): 1.646, 0.380, 0.370

28
CC(=O)CC(=O)/C=C\[Si](C)(C)C C9H16O2Si
C 2.543 1.311 -0.492
H 1.227 4.238 -0.930
H 0.394 -3.410 0.514
C -0.343 -2.909 -0.109
O 0.704 -0.932 0.716
H -1.308 -1.171 -1.872
H 0.208 1.230 1.891
H -0.416 3.819 -1.408
H -0.907 2.460 1.278
H -0.894 1.124 -2.244
H -0.353 -3.317 -1.117
C -1.741 -3.061 0.478
H -2.864 -2.954 2.292
O -2.711 -3.156 -0.239
C 0.133 2.132 1.289
H 0.947 3.345 -2.423
H -1.405 -3.968 2.370
C -0.005 -1.428 -0.139
Si 0.758 1.849 -0.446
H 0.721 2.918 1.768
H -1.231 -2.223 2.378
C -0.624 -0.635 -1.224
C -1.829 -3.042 1.979
H 2.708 0.396 0.072
H 3.170 2.097 -0.066
H 2.870 1.152 -1.521
C 0.615 3.460 -1.389
C -0.367 0.672 -1.406

CC(=O)CC(=O)/C=C/c1ccc(C)cc1, C13H14O2

Rotational constants (GHz): 1.446, 0.248, 0.221

29
CC(=O)CC(=O)/C=C/c1ccc(C)cc1 C13H14O2
C 0.160 1.541 -1.252
C 1.531 -0.501 3.333
C 0.487 -0.470 0.120
H 0.893 2.033 -0.626
H -2.448 -0.206 -3.477
C -1.718 0.290 -2.850
C -0.171 0.210 -0.992
C -1.390 1.626 -3.107
H 1.760 -1.352 5.264
O 1.593 0.668 3.026
C 2.038 -1.589 2.398
H 2.693 -1.133 1.661
H 2.575 -2.343 2.970
H -1.583 3.336 -4.393
C 0.867 -2.311 1.739
C -1.123 -0.408 -1.815
C -2.058 2.372 -4.226
H -3.110 2.549 -4.000
H -1.394 -1.441 -1.648
O 0.469 -3.367 2.199
H -2.013 1.804 -5.155
H 1.250 0.113 0.624
C 0.952 -0.969 4.639
C -0.442 2.238 -2.293
H -0.170 3.270 -2.474
H 0.262 -1.796 4.471
H -0.575 -2.314 0.145
H 0.458 -0.147 5.144
C 0.206 -1.702 0.578